Computed electron affinities of radicals (gas phase, 298.15 K, ±2 kJ/mol)

radical: anion | electron affinity (kJ/mol)
- N=C([O])Cc1ccc(C(F)(F)F)cc1: N=C([O-])Cc1ccc(C(F)(F)F)cc1 | 313.2
- N=C([O])Cc1ccc(N)cc1: N=C([O-])Cc1ccc(N)cc1 | 281.1
- [NH]c1ccc(CC(=N)O)cc1: N=C(O)Cc1ccc([NH-])cc1 | 186.5
- N=C([O])Cc1ccncc1: N=C([O-])Cc1ccncc1 | 311.3
- Cc1ccc([CH]C(=O)Br)cc1: Cc1ccc([CH-]C(=O)Br)cc1 | 263.5
- N#C[CH]C(=O)Br: N#C[CH-]C(=O)Br | 356.8
- N#Cc1ccc([CH]C(=O)Br)cc1: N#Cc1ccc([CH-]C(=O)Br)cc1 | 322.6
- [NH]c1ccc(CC(=O)Br)cc1: [NH-]c1ccc(CC(=O)Br)cc1 | 197.5